Enthalpies of isomers (computed, isolated molecules, 298.15 K):

C10H11N5O (±0.7 kcal/mol):

isomer: ΔH relative to the lowest isomer listed (kcal/mol)
- C#C[C@H]1NC[C@H](C(=O)c2ncncn2)CN1: 21.8
- CC(=O)[C@@H]1CCCc2c1nnc1nn[nH]c21: 0.0

C14H17FN4OS (±0.3 kcal/mol):

- C#C[C@@H](N)[C@@H]1SC[C@H](C)[C@H]1NC(=O)Nc1ccc(F)nc1: 0.0
- C#C[C@@H](N)[C@@H]1SC[C@H](C)[C@@H]1NC(=O)Nc1ccc(F)nc1: 1.7
- C#C[C@@H](N)[C@@H]1SC[C@@H](C)[C@@H]1NC(=O)Nc1ccc(F)nc1: 0.6
- C#C[C@@H](N)[C@@H]1SC[C@@H](C)[C@H]1NC(=O)Nc1ccc(F)nc1: 2.1

C5H7N (±0.16 kcal/mol):

- CC/C=C\C#N: 0.0
- CC/C=C/C#N: 0.2